**Reaction thermochemistry (calculated, isolated molecules, 298.15 K, ±0.04 eV)**

reaction: type, heat of reaction (eV)
CCc1cccc(NC(=O)CCN)c1 + chlorine (ClCl) -> CCc1cc(Cl)cc(NC(=O)CCN)c1 + hydrogen chloride (Cl): chlorination of the aromatic ring, -1.300
CCc1cccc(NC(=O)CCN)c1 + nitric acid (O[N+](=O)[O-]) -> CCc1cccc(NC(=O)CCN)c1[N+](=O)[O-] + water (O): nitration of the aromatic ring with nitric acid, -1.130
CCc1cccc(NC(=O)CCN)c1 + methane (C) -> CCCN + CCc1cccc(NC=O)c1: exchange of groups with methane, 0.515
CCc1cccc(NC(=O)CCN)c1 + nitric acid (O[N+](=O)[O-]) -> CCc1cc(NC(=O)CCN)cc([N+](=O)[O-])c1 + water (O): nitration of the aromatic ring with nitric acid, -1.276
CCc1cccc(NC(=O)CCN)c1 + chlorine (ClCl) -> NCCC(=O)Nc1cccc(CCCl)c1 + hydrogen chloride (Cl): chlorination of a saturated carbon, -1.240
CCc1cccc(NC(=O)CCN)c1 + chlorine (ClCl) -> CCc1cccc(NC(=O)C(Cl)CN)c1 + hydrogen chloride (Cl): chlorination of a saturated carbon, -1.222
CCc1cccc(NC(=O)CCN)c1 + water (O) -> CCc1cccc(N)c1 + NCCC(=O)O: hydrolysis of the C(=O)-N bond, 0.160
CCc1cccc(NC(=O)CCN)c1 + chlorine (ClCl) -> CCc1cccc(NC(=O)CCN)c1Cl + hydrogen chloride (Cl): chlorination of the aromatic ring, -1.293